# Torsional energies, calculated (gas phase, the rest relaxed at each angle, atoms numbered as in the SMILES, hydrogens last, from a machine-learned potential, ±0.004 eV)

## CC#Cc1ccc(OC)cc1

| C6-C7-O8-C9 angle (degrees) | relative energy (eV) |
| --- | --- |
| 0 | 0.000 |
| 30 | 0.047 |
| 60 | 0.122 |
| 90 | 0.139 |
| 120 | 0.125 |
| 150 | 0.052 |
| 180 | 0.000 |
| 210 | 0.052 |
| 240 | 0.125 |
| 270 | 0.139 |
| 300 | 0.122 |
| 330 | 0.047 |

## CC(=O)[C@H]1CC[C@@H](c2ccc(C#N)cc2)CC1

| C1-C2-C4-C5 angle (degrees) | relative energy (eV) |
| --- | --- |
| 0 | 0.146 |
| 30 | 0.086 |
| 60 | 0.035 |
| 90 | 0.043 |
| 120 | 0.049 |
| 150 | 0.000 |
| 180 | 0.058 |
| 210 | 0.125 |
| 240 | 0.144 |
| 270 | 0.107 |
| 300 | 0.102 |
| 330 | 0.141 |

## CP(C)C1=CC(=O)C=CC1=O

| C1-P2-C4-C5 angle (degrees) | relative energy (eV) |
| --- | --- |
| 0 | 0.026 |
| 30 | 0.020 |
| 60 | 0.146 |
| 90 | 0.072 |
| 120 | 0.000 |
| 150 | 0.096 |
| 180 | 0.185 |
| 210 | 0.096 |
| 240 | 0.000 |
| 270 | 0.072 |
| 300 | 0.146 |
| 330 | 0.020 |